Distorted molecules, calculated positions (nm) and forces (kJ/mol/nm, ±9). Atoms in the order of the SMILES, hydrogens last

O=C(CB(O)O)OC(=O)Cc1ccc(Cl)cc1

Energy above the relaxed shape: 762.9 kJ/mol

27
positions, forces
O 0.1255 -0.2007 -0.0278 -116 1007 1000
C 0.1258 -0.1008 0.0395 20 -848 -597
C 0.2237 0.0156 0.0256 -3890 1005 2104
B 0.3085 0.0402 0.1540 -5052 -1264 2341
O 0.4270 0.0805 0.1474 6581 3757 2294
O 0.2593 0.0253 0.2822 338 198 -46
O 0.0311 -0.0836 0.1504 6269 3146 -1722
C -0.0731 -0.1555 0.1701 5173 6213 -28773
O -0.1099 -0.1831 0.2590 -10799 -8871 28509
C -0.1598 -0.1765 0.0352 1485 -29 -1670
C -0.1622 -0.0560 -0.0665 -3688 -455 10173
C -0.1076 -0.0556 -0.1754 5101 2797 -11166
C -0.1024 0.0915 -0.2639 1867 -8200 -221
C -0.1816 0.1755 -0.2048 2410 3576 -7430
Cl -0.1957 0.3205 -0.3172 -519 -106 1088
C -0.2303 0.1714 -0.0852 -4673 7351 1960
C -0.2163 0.0668 -0.0158 -1603 -4963 6032
H 0.1535 0.1063 0.0077 1209 -1099 409
H 0.2913 0.0121 -0.0504 1181 -785 -2471
H 0.4604 0.1248 0.2406 -1243 -1999 -3424
H 0.1677 0.0035 0.2928 -533 -229 -191
H -0.1090 -0.2552 -0.0230 -105 32 371
H -0.2557 -0.2190 0.0607 -381 392 268
H -0.0587 -0.1406 -0.2249 -199 423 309
H -0.0530 0.0738 -0.3676 -1150 1124 2048
H -0.2937 0.2710 -0.0653 1402 -2439 486
H -0.2656 0.0592 0.0887 915 267 -1679

COC(=O)[C@H]1CC[C@@H]1C(=O)OC

Energy above the relaxed shape: 998.6 kJ/mol

24
positions, forces
C 0.1252 -0.3185 0.2421 -3064 8696 2886
O 0.1370 -0.1784 0.1823 4055 -2457 3510
C 0.0568 -0.1515 0.0946 -6669 -1516 -6792
O -0.0428 -0.2296 0.0598 3425 2821 1329
C 0.0882 -0.0274 0.0090 -1920 1232 1636
C 0.1703 -0.0229 -0.1143 6715 -10651 2134
C 0.1071 0.0775 -0.1705 -11055 -11500 -7187
C -0.0324 0.0491 -0.0907 4847 -3131 3479
C -0.1032 0.1498 -0.0157 1065 1717 -623
O -0.0737 0.2123 0.0817 651 -539 1825
O -0.1916 0.2025 -0.0956 6760 -12967 -6154
C -0.2566 0.2950 -0.0716 -12657 13617 2996
H 0.1955 -0.3169 0.3101 3558 -315 2945
H 0.1166 -0.3893 0.1841 -71 -6387 -6321
H 0.0308 -0.3067 0.2876 -987 -374 904
H 0.1220 0.0505 0.0741 143 560 646
H 0.1571 -0.1457 -0.1595 -230 3430 370
H 0.2839 -0.0321 -0.1122 -1198 800 465
H 0.1122 0.1620 -0.1763 2693 15899 -853
H 0.0468 0.0380 -0.2899 2418 1587 2528
H -0.0737 -0.0434 -0.1185 -1535 -431 -985
H -0.3515 0.3134 -0.1498 2473 -451 1124
H -0.2020 0.3943 -0.0697 -652 -712 526
H -0.3264 0.2750 0.0187 1234 1070 -388

C=C[C@H](S/C=C\CCl)c1ccc(C)cc1

Energy above the relaxed shape: 25.0 kJ/mol

30
positions, forces
C -0.0446 0.2631 0.2107 -5 -51 -32
C -0.0842 0.1606 0.1351 23 26 23
C 0.0067 0.0876 0.0414 -11 -137 -34
S -0.0437 0.1148 -0.1333 4 843 404
C -0.0272 0.2928 -0.1371 1387 -2244 -5555
C 0.0080 0.3534 -0.2564 -586 -243 2043
C 0.0411 0.2874 -0.3853 -29 -124 201
Cl 0.1957 0.3519 -0.4501 -20 0 21
C 0.0064 -0.0613 0.0645 -15 1 32
C 0.1229 -0.1261 0.1039 39 -33 14
C 0.1232 -0.2631 0.1282 -4 15 -9
C 0.0073 -0.3388 0.1130 -9 18 3
C 0.0077 -0.4871 0.1367 14 -21 5
C -0.1093 -0.2733 0.0729 7 0 6
C -0.1101 -0.1366 0.0490 2 -6 -1
H 0.0577 0.2986 0.2075 -2 4 6
H -0.1128 0.3129 0.2779 -5 10 7
H -0.1868 0.1260 0.1390 -8 -3 -3
H 0.1084 0.1253 0.0519 -11 4 -2
H -0.0489 0.3435 -0.0541 -792 1884 2981
H 0.0108 0.4616 -0.2547 32 66 -125
H 0.0538 0.1802 -0.3734 3 -12 -12
H -0.0335 0.3070 -0.4619 -1 10 34
H 0.2141 -0.0691 0.1163 -13 -7 1
H 0.2148 -0.3115 0.1594 4 -4 0
H 0.0127 -0.5415 0.0423 1 4 6
H -0.0830 -0.5187 0.1881 -2 -1 -1
H 0.0932 -0.5170 0.1970 -11 4 -13
H -0.2006 -0.3302 0.0607 0 2 -1
H -0.2017 -0.0882 0.0174 9 -4 4

C[C@H]1CC[C@H](N)C1

Energy above the relaxed shape: 202.2 kJ/mol

20
positions, forces
C 0.1613 -0.0285 -0.1625 3670 -1354 -2001
C 0.0409 -0.0004 -0.0917 -176 4419 807
C -0.0501 -0.1107 -0.0650 1162 -2698 3047
C -0.0844 -0.1037 0.0895 -2929 4587 -2708
C -0.0501 0.0487 0.1289 -254 -2002 182
N -0.1633 0.1371 0.0911 -874 -11865 -1912
C 0.0808 0.0685 0.0408 -3828 982 1363
H 0.1447 -0.0680 -0.2619 -183 -196 -376
H 0.2229 -0.1063 -0.1124 -406 187 -19
H 0.2354 0.0529 -0.1787 -839 -15 348
H -0.0132 0.0818 -0.1445 154 -665 131
H 0.0026 -0.2085 -0.0809 -531 640 -120
H -0.1354 -0.1081 -0.1221 -1853 4 -1274
H -0.0245 -0.1584 0.1454 2550 -2864 2346
H -0.1909 -0.1221 0.1106 426 -257 -31
H -0.0296 0.0515 0.2408 -20 143 -1137
H -0.1395 0.2180 0.0991 2724 11510 1330
H -0.2457 0.1098 0.1377 -764 91 541
H 0.0851 0.1785 0.0397 957 -359 -592
H 0.1576 0.0225 0.0980 1016 -290 80